Calculated bond dissociation enthalpies of CC(=O)CC(Cl)Oc1ccccc1 (gas phase, 298.15 K, ±0.6 kcal/mol):

bond: radicals formed | bond dissociation enthalpy (kcal/mol)
C-C: methyl radical, [CH3] + O=[C]CC(Cl)Oc1ccccc1 | 85.7
C-C: acetyl radical, C[C]=O + [CH2]C(Cl)Oc1ccccc1 | 83.7
C-C: [CH2]C(C)=O + Cl[CH]Oc1ccccc1 | 83.5
C-Cl: CC(=O)C[CH]Oc1ccccc1 + chlorine atom, [Cl] | 83.0
C-O: CC(=O)C[CH]Cl + phenoxy radical, [O]c1ccccc1 | 67.7
C-O: CC(=O)CC([O])Cl + phenyl radical, [c]1ccccc1 | 100.7
C-H: [CH2]C(=O)CC(Cl)Oc1ccccc1 + hydrogen atom, [H] | 96.4
C-H: CC(=O)[CH]C(Cl)Oc1ccccc1 + hydrogen atom, [H] | 95.4
C-H: CC(=O)C[C](Cl)Oc1ccccc1 + hydrogen atom, [H] | 96.4
C-H: CC(=O)CC(Cl)Oc1[c]cccc1 + hydrogen atom, [H] | 113.3
C-H: CC(=O)CC(Cl)Oc1c[c]ccc1 + hydrogen atom, [H] | 112.7
C-H: CC(=O)CC(Cl)Oc1cc[c]cc1 + hydrogen atom, [H] | 113.3